Geometry of CP(C)[C@@]1(C(F)(F)F)C[C@H]2COCC[C@@H]21, C10H16F3OP, computed (gas phase, Å, at the energy minimum)

31
C10H16F3OP
H 0.65 1.13 1.82
C -1.80 0.36 -0.51
C 1.03 -0.45 -1.97
F -1.69 1.45 -1.29
C 0.10 1.39 0.91
F -2.89 0.56 0.25
H 1.44 -0.58 0.11
H 0.48 2.02 -1.11
H -2.84 -0.32 2.45
O 2.78 1.33 -1.85
H 0.93 -1.52 -2.15
C -1.83 -2.51 0.88
H -0.57 2.23 1.11
H -1.37 -2.95 -0.00
H -1.95 -3.30 1.62
H 3.12 -0.68 -1.53
H 2.75 2.78 -0.45
H 2.81 -0.16 -3.19
H -2.81 -2.11 0.62
C 2.47 1.73 -0.51
C 0.74 -0.03 -0.54
C -0.56 0.08 0.31
C 2.50 -0.03 -2.16
P -0.71 -1.25 1.61
C 1.00 1.45 -0.34
F -2.07 -0.66 -1.33
H 0.39 0.09 -2.67
H 3.07 1.15 0.20
H -1.90 -1.17 3.69
C -1.84 -0.49 2.84
H -1.42 0.45 3.19

Rotational constants (GHz): 0.868, 0.397, 0.370